**Bonds broken and formed (computed, gas phase, 298.15 K, bond dissociation enthalpies in kJ/mol, ±2 kJ/mol)**

COC + C → CC + CO: ΔH -27.1 kJ/mol
  broken: C-O in COC 349.5, C-H in C 438.0
  formed: C-C in CC 376.5, O-H in CO 438.1

COC(=O)COCC(=O)OC + ClCl → Cl + COC(=O)COCC(=O)OCCl: ΔH -110.1 kJ/mol
  broken: H-C in COC(=O)COCC(=O)OC 416.8, Cl-Cl in ClCl 242.0
  formed: H-Cl in Cl 431.1, C-Cl in COC(=O)COCC(=O)OCCl 337.8